Enthalpies of homolysis, computed (isolated molecules, 298.15 K, some bonds left out, machine-learned potential, ±2 kJ/mol)

CC(=O)OCOCOCBr

bond	radicals formed	enthalpy of homolysis (kJ/mol)
C-C	[CH3] + O=[C]OCOCOCBr	400.3
C-O	C[C]=O + [O]COCOCBr	404.1
C-O	CC([O])=O + [CH2]OCOCBr	375.7
C-O	[CH2]OC(C)=O + [O]COCBr	366.0
C-O	CC(=O)OC[O] + [CH2]OCBr	370.3
C-O	[CH2]OCOC(C)=O + [O]CBr	373.7
C-O	CC(=O)OCOC[O] + [CH2]Br	359.2
C-Br	[CH2]OCOCOC(C)=O + [Br]	293.5
C-H	[CH2]C(=O)OCOCOCBr + [H]	412.6
C-H	CC(=O)O[CH]OCOCBr + [H]	416.8
C-H	CC(=O)OCO[CH]OCBr + [H]	421.5
C-H	CC(=O)OCOCO[CH]Br + [H]	410.5

CC(=O)OCOCOCC(=O)O

bond	radicals formed	enthalpy of homolysis (kJ/mol)
C-C	[CH3] + O=[C]OCOCOCC(=O)O	396.0
C-O	C[C]=O + [O]COCOCC(=O)O	399.9
C-O	CC([O])=O + [CH2]OCOCC(=O)O	375.7
C-O	[CH2]OC(C)=O + [O]COCC(=O)O	365.1
C-O	CC(=O)OC[O] + [CH2]OCC(=O)O	371.6
C-O	[CH2]OCOC(C)=O + [O]CC(=O)O	380.4
C-O	CC(=O)OCOC[O] + [CH2]C(=O)O	330.7
C-C	[CH2]OCOCOC(C)=O + O=[C]O	372.2
C-O	CC(=O)OCOCOC[C]=O + [OH]	455.0
C-H	[CH2]C(=O)OCOCOCC(=O)O + [H]	414.8
C-H	CC(=O)O[CH]OCOCC(=O)O + [H]	414.1
C-H	CC(=O)OCO[CH]OCC(=O)O + [H]	420.2
C-H	CC(=O)OCOCO[CH]C(=O)O + [H]	370.6
O-H	CC(=O)OCOCOCC([O])=O + [H]	463.3

CC(=O)OCOCOCS(C)=O

bond	radicals formed	enthalpy of homolysis (kJ/mol)
C-C	[CH3] + CS(=O)COCOCO[C]=O	405.8
C-O	C[C]=O + CS(=O)COCOC[O]	400.3
C-O	CC([O])=O + [CH2]OCOCS(C)=O	381.7
C-O	[CH2]OC(C)=O + CS(=O)COC[O]	364.6
C-O	CC(=O)OC[O] + [CH2]OCS(C)=O	373.8
C-O	CC(=O)OCOC[O] + [CH2]S(C)=O	353.0
C-S	[CH2]OCOCOC(C)=O + C[S]=O	217.2
C-S	CC(=O)OCOCOC[S]=O + [CH3]	234.5
C-H	[CH2]C(=O)OCOCOCS(C)=O + [H]	419.2
C-H	CC(=O)O[CH]OCOCS(C)=O + [H]	422.4
C-H	CC(=O)OCO[CH]OCS(C)=O + [H]	411.2
C-H	CC(=O)OCOCO[CH]S(C)=O + [H]	393.7
C-H	[CH2]S(=O)COCOCOC(C)=O + [H]	429.8

CC(C)(C)COCOCC1CC1

bond	radicals formed	enthalpy of homolysis (kJ/mol)
C-C	[CH3] + C[C](C)COCOCC1CC1	371.1
C-C	C[C](C)C + [CH2]OCOCC1CC1	357.9
C-O	[CH2]C(C)(C)C + [O]COCC1CC1	362.9
C-O	CC(C)(C)C[O] + [CH2]OCC1CC1	370.3
C-O	[CH2]OCC(C)(C)C + [O]CC1CC1	370.4
C-O	CC(C)(C)COC[O] + [CH2]C1CC1	347.0
C-C	[CH2]OCOCC(C)(C)C + [CH]1CC1	404.0
C-H	[CH2]C(C)(C)COCOCC1CC1 + [H]	429.2
C-H	CC(C)(C)[CH]OCOCC1CC1 + [H]	405.4
C-H	CC(C)(C)CO[CH]OCC1CC1 + [H]	409.2
C-H	CC(C)(C)COCO[CH]C1CC1 + [H]	395.8
C-H	CC(C)(C)COCOC[C]1CC1 + [H]	450.3
C-H	CC(C)(C)COCOCC1[CH]C1 + [H]	455.6

CC(C)(C)COCOCc1cccs1

bond	radicals formed	enthalpy of homolysis (kJ/mol)
C-C	[CH3] + C[C](C)COCOCc1cccs1	371.5
C-C	C[C](C)C + [CH2]OCOCc1cccs1	359.0
C-O	[CH2]C(C)(C)C + [O]COCc1cccs1	363.0
C-O	CC(C)(C)C[O] + [CH2]OCc1cccs1	373.9
C-O	[CH2]OCC(C)(C)C + [O]Cc1cccs1	379.4
C-O	CC(C)(C)COC[O] + [CH2]c1cccs1	295.2
C-C	[CH2]OCOCC(C)(C)C + [c]1cccs1	441.2
C-H	[CH2]C(C)(C)COCOCc1cccs1 + [H]	430.7
C-H	CC(C)(C)[CH]OCOCc1cccs1 + [H]	405.5
C-H	CC(C)(C)CO[CH]OCc1cccs1 + [H]	407.3
C-H	CC(C)(C)COCO[CH]c1cccs1 + [H]	349.7
C-H	CC(C)(C)COCOCc1[c]ccs1 + [H]	484.2
C-H	CC(C)(C)COCOCc1c[c]cs1 + [H]	483.0
C-H	CC(C)(C)COCOCc1cc[c]s1 + [H]	491.1

CC(C)COCOCC(N)=O

bond	radicals formed	enthalpy of homolysis (kJ/mol)
C-C	[CH3] + C[CH]COCOCC(N)=O	375.4
C-C	C[CH]C + [CH2]OCOCC(N)=O	365.6
C-O	[CH2]C(C)C + NC(=O)COC[O]	362.5
C-O	CC(C)C[O] + [CH2]OCC(N)=O	373.8
C-O	[CH2]OCC(C)C + NC(=O)C[O]	370.3
C-O	CC(C)COC[O] + [CH2]C(N)=O	345.2
C-C	[CH2]OCOCC(C)C + N[C]=O	356.9
C-N	CC(C)COCOC[C]=O + [NH2]	421.8
C-H	[CH2]C(C)COCOCC(N)=O + [H]	426.1
C-H	C[C](C)COCOCC(N)=O + [H]	408.6
C-H	CC(C)[CH]OCOCC(N)=O + [H]	403.8
C-H	CC(C)CO[CH]OCC(N)=O + [H]	410.0
C-H	CC(C)COCO[CH]C(N)=O + [H]	375.6
N-H	CC(C)COCOCC([NH])=O + [H]	479.9

CC(C)COCOCC=O

bond	radicals formed	enthalpy of homolysis (kJ/mol)
C-C	[CH3] + C[CH]COCOCC=O	374.8
C-C	C[CH]C + [CH2]OCOCC=O	363.9
C-O	[CH2]C(C)C + [O]COCC=O	358.2
C-O	CC(C)C[O] + [CH2]OCC=O	373.9
C-O	[CH2]OCC(C)C + [O]CC=O	373.7
C-O	CC(C)COC[O] + [CH2]C=O	320.1
C-C	[CH2]OCOCC(C)C + [CH]=O	331.6
C-H	[CH2]C(C)COCOCC=O + [H]	426.9
C-H	C[C](C)COCOCC=O + [H]	407.8
C-H	CC(C)[CH]OCOCC=O + [H]	403.9
C-H	CC(C)CO[CH]OCC=O + [H]	409.1
C-H	CC(C)COCO[CH]C=O + [H]	353.1
C-H	CC(C)COCOC[C]=O + [H]	373.1

CC(C)COCOC[SiH3]

bond	radicals formed	enthalpy of homolysis (kJ/mol)
C-C	C[CH]C + [CH2]OCOC[SiH3]	362.3
C-O	[CH2]C(C)C + [O]COC[SiH3]	361.0
C-O	CC(C)C[O] + [CH2]OC[SiH3]	374.0
C-O	[CH2]OCC(C)C + [O]C[SiH3]	342.8
C-O	CC(C)COC[O] + [CH2][SiH3]	329.6
C-Si	[CH2]OCOCC(C)C + [SiH3]	333.7
C-H	[CH2]C(C)COCOC[SiH3] + [H]	426.8
C-H	C[C](C)COCOC[SiH3] + [H]	410.3
C-H	CC(C)[CH]OCOC[SiH3] + [H]	403.0
C-H	CC(C)CO[CH]OC[SiH3] + [H]	408.4
C-H	CC(C)COCO[CH][SiH3] + [H]	380.4
Si-H	CC(C)COCOC[SiH2] + [H]	388.2